**Conformers of C[S@](=O)[C@@H]1O[C@@H]1S(C)(=O)=O, computed (isolated molecules, atoms numbered as in the SMILES, hydrogens last, ±0.4 kJ/mol)**

| conformer | shape | ΔE (kJ/mol) |
| --- | --- | --- |
| 1 | C1-S2-C4-O5 -22°; O5-C6-S7-C8 73° | 0.0 |
| 2 | C1-S2-C4-O5 152°; O5-C6-S7-C8 0° | 3.1 |
| 3 | C1-S2-C4-O5 -83°; O5-C6-S7-C8 -141° | 4.6 |

18
C[S@](=O)[C@@H]1O[C@@H]1S(C)(=O)=O conformer 1, 0.0 kJ/mol
C 1.706 1.944 -0.342
S 0.520 1.488 -1.611
O 0.057 2.740 -2.250
C -0.856 1.126 -0.446
O -0.654 0.804 0.925
C -1.251 -0.177 0.089
S -0.247 -1.613 -0.214
C -0.332 -2.450 1.335
O -0.923 -2.389 -1.207
O 1.101 -1.171 -0.407
H 1.946 1.067 0.251
H 1.282 2.742 0.263
H 2.582 2.299 -0.880
H -1.630 1.863 -0.645
H -2.295 -0.411 0.272
H -1.358 -2.756 1.521
H 0.313 -3.321 1.238
H 0.039 -1.785 2.109

18
C[S@](=O)[C@@H]1O[C@@H]1S(C)(=O)=O conformer 2, 3.1 kJ/mol
C 1.294 1.454 1.697
S 0.846 -0.280 1.842
O 1.575 -1.031 0.802
C -0.869 -0.031 1.308
O -1.485 -1.145 0.682
C -1.390 0.068 -0.056
S -0.464 0.119 -1.605
C 0.151 -1.508 -1.839
O -1.472 0.371 -2.593
O 0.618 1.046 -1.448
H 0.624 2.047 2.318
H 1.237 1.738 0.649
H 2.311 1.538 2.071
H -1.448 0.431 2.106
H -2.330 0.588 -0.218
H -0.693 -2.191 -1.871
H 0.649 -1.469 -2.806
H 0.845 -1.743 -1.039

18
C[S@](=O)[C@@H]1O[C@@H]1S(C)(=O)=O conformer 3, 4.6 kJ/mol
C -0.472 2.255 -1.920
S -0.810 0.712 -1.071
O -2.071 0.891 -0.307
C 0.471 0.982 0.176
O 1.806 0.631 -0.143
C 1.146 -0.118 0.865
S 0.829 -1.849 0.505
C -0.776 -2.074 1.200
O 1.771 -2.592 1.284
O 0.755 -2.006 -0.913
H 0.546 2.224 -2.306
H -1.183 2.328 -2.739
H -0.612 3.080 -1.223
H 0.322 1.918 0.711
H 1.514 0.025 1.875
H -0.732 -1.844 2.262
H -1.010 -3.126 1.056
H -1.494 -1.439 0.686